**Deprotonation enthalpies, calculated (isolated molecules, 298.15 K, ±2 kJ/mol)**

**COc1ccc(C(N)(C#N)CSC)cc1**

ion formed	atom	deprotonation enthalpy (kJ/mol)
COc1ccc(C([NH-])(C#N)CSC)cc1	N	1548.8

**COc1ccc(CC(N)(C#N)c2cccs2)cc1**

ion formed	atom	deprotonation enthalpy (kJ/mol)
COc1ccc(CC([NH-])(C#N)c2cccs2)cc1	N	1541.6

**CP(C)C(C)(N)C#N**

ion formed	atom	deprotonation enthalpy (kJ/mol)
CP(C)C(C)([NH-])C#N	N	1541.9

**CP(C)CC(N)(C#N)B(O)O**

ion formed	atom	deprotonation enthalpy (kJ/mol)
CP(C)CC(N)(C#N)B([O-])O	O	1430.5
CP(C)CC([NH-])(C#N)B(O)O	N	1528.2